Reaction enthalpies from bond strengths (computed, isolated molecules, 298.15 K, bond dissociation enthalpies in kJ/mol, ±2 kJ/mol)

CCNC(=O)OCC + OO → CO + CCOC(=O)NCO: ΔH -214 kJ/mol
  broken: C-C in CCNC(=O)OCC 351, O-O in OO 210
  formed: C-O in CO 384, C-O in CCOC(=O)NCO 391

CCNC(=O)OCC#N + O → N#CO + CCNC(=O)OC: ΔH 70 kJ/mol
  broken: C-C in CCNC(=O)OCC#N 480, O-H in O 496
  formed: C-O in N#CO 492, C-H in CCNC(=O)OC 414

CCNC(=O)OCO + Cl → CCNCl + O=COCO: ΔH 198 kJ/mol
  broken: N-C in CCNC(=O)OCO 434, Cl-H in Cl 431
  formed: N-Cl in CCNCl 250, C-H in O=COCO 417

CCNC(=O)OC[N+](=O)[O-] + C → CC[N+](=O)[O-] + CCNC(=O)O: ΔH -32 kJ/mol
  broken: C-O in CCNC(=O)OC[N+](=O)[O-] 372, C-H in C 438
  formed: C-C in CC[N+](=O)[O-] 381, O-H in CCNC(=O)O 461